## Reaction enthalpies from bond strengths, computed (isolated molecules, 298.15 K, bond dissociation enthalpies in kJ/mol, from a machine-learned potential, ±1.8 kJ/mol)

OC=C(O)CO + [H][H] -> O + OC=CCO; broken O-C in OC=C(O)CO 467, H-H in [H][H] 435; formed O-H in O 496, C-H in OC=CCO 474; ΔH 902 - 970 = -68 kJ/mol